Computed positions (Å), a relaxed molecule. Atoms in the order of the SMILES, hydrogens last

CC(C)[C@@H](O)[C@@H](O)CCl:

Positions:
C1 -2.150 -0.555 -1.126
C2 -0.865 -0.648 -0.310
C3 0.002 -1.796 -0.816
C4 -0.128 0.682 -0.365
O5 -0.968 1.671 0.206
C6 1.229 0.703 0.337
O7 1.689 2.038 0.195
C8 1.117 0.319 1.797
Cl9 2.712 0.497 2.596
H10 -2.780 0.258 -0.774
H11 -2.711 -1.486 -1.063
H12 -1.914 -0.375 -2.177
H13 -1.137 -0.834 0.733
H14 0.373 -1.585 -1.820
H15 0.861 -1.989 -0.174
H16 -0.584 -2.712 -0.867
H17 0.068 0.925 -1.418
H18 -0.449 2.481 0.231
H19 1.915 0.017 -0.168
H20 2.472 2.141 0.745
H21 0.825 -0.719 1.917
H22 0.422 0.968 2.320